Enthalpies of isomers of C20H25N3O (computed, gas phase, 298.15 K, ±0.3 kcal/mol)

isomer	enthalpy above the lowest of these (kcal/mol)
O=C(N[C@H]1CC[C@H]2CCNCCC[C@@H]21)c1cnc2ccccc2c1	0.0
O=C(N[C@H]1CC[C@@H]2CCNCCC[C@@H]21)c1cnc2ccccc2c1	1.1
O=C(N[C@H]1CC[C@@H]2CCNCCC[C@H]21)c1cnc2ccccc2c1	1.5
O=C(N[C@H]1CC[C@H]2CCNCCC[C@H]21)c1cnc2ccccc2c1	3.1